## Computed proton affinity by substituent (isolated molecules, 298.15 K, ±3 kJ/mol)

substituent: molecule, product, proton affinity (kJ/mol)
H: CC(=O)c1ccc([N+](=O)[O-])cc1, CC(=[OH+])c1ccc([N+](=O)[O-])cc1, 813.9
cyclobutyl: O=C(CC1CCC1)c1ccc([N+](=O)[O-])cc1, O=[N+]([O-])c1ccc(C(=[OH+])CC2CCC2)cc1, 839.8
acetoxy: CC(=O)OCC(=O)c1ccc([N+](=O)[O-])cc1, CC(=O)OCC(=[OH+])c1ccc([N+](=O)[O-])cc1, 841.1
isopropenyl: C=C(C)CC(=O)c1ccc([N+](=O)[O-])cc1, C=C(C)CC(=[OH+])c1ccc([N+](=O)[O-])cc1, 846.6
carboxy: O=C(O)CC(=O)c1ccc([N+](=O)[O-])cc1, O=C(O)CC(=[OH+])c1ccc([N+](=O)[O-])cc1, 852.2